A molecule relaxed and distorted, calculated positions (Å). Atoms in the order of the SMILES, hydrogens last

## C=C(C)[SiH2]CCN

Relaxed:
atom x y z
C1 -1.845 1.371 -0.755
C2 -1.363 0.529 0.169
C3 -2.036 -0.787 0.454
Si4 0.183 0.976 1.117
C5 1.565 -0.269 0.888
C6 2.053 -0.461 -0.547
N7 1.036 -1.137 -1.353
H8 -2.740 1.138 -1.323
H9 -1.368 2.320 -0.965
H10 -1.353 -1.616 0.261
H11 -2.334 -0.852 1.502
H12 -2.924 -0.920 -0.165
H13 0.631 2.307 0.646
H14 -0.134 1.053 2.561
H15 1.254 -1.236 1.289
H16 2.397 0.077 1.510
H17 2.939 -1.097 -0.544
H18 2.359 0.509 -0.960
H19 0.258 -0.514 -1.535
H20 1.420 -1.390 -2.253

0.250 eV higher:
atom x y z
C1 -1.845 1.371 -0.755
C2 -1.363 0.529 0.169
C3 -2.036 -0.787 0.454
Si4 0.183 0.976 1.117
C5 1.565 -0.269 0.888
C6 2.124 -0.512 -0.546
N7 1.036 -1.137 -1.353
H8 -2.740 1.138 -1.323
H9 -1.368 2.320 -0.965
H10 -1.353 -1.616 0.261
H11 -2.334 -0.852 1.502
H12 -2.924 -0.920 -0.165
H13 0.631 2.307 0.646
H14 -0.134 1.053 2.561
H15 1.254 -1.236 1.289
H16 2.397 0.077 1.510
H17 2.939 -1.097 -0.544
H18 2.359 0.509 -0.960
H19 0.258 -0.514 -1.535
H20 1.420 -1.390 -2.253